Bond dissociation enthalpy by substituent (calculated, gas phase, 298.15 K, machine-learned potential, ±1.8 kJ/mol):

substituent    molecule       product                 bond dissociation enthalpy (kJ/mol)
bromo          CCCSCBr        [CH2]CC + [S]CBr        317.4
vinyl          C=CCSCCC       C=CC[S] + [CH2]CC       314.1
tert-butyl     CCCSCC(C)(C)C  [CH2]CC + CC(C)(C)C[S]  302.6
methoxy        CCCSCOC        [CH2]CC + COC[S]        310.3
hydroxymethyl  CCCSCCO        [CH2]CC + OCC[S]        307.9